**Geometry and vibrations (computed, isolated molecules, Å, at the energy minimum)**

CCC(=O)/C=C/Br, C5H7BrO

Frequencies (harmonic, cm-1): 52, 104, 114, 164, 215, 238, 271, 412, 536, 640, 749, 775, 842, 893, 970, 1014, 1057, 1093, 1144, 1228, 1285, 1312, 1391, 1424, 1462, 1501, 1508, 1633, 1757, 3026, 3058, 3060, 3136, 3139, 3192, 3222
Zero-point energy: 68.1 kcal/mol
Entropy at 298.15 K (vibrations below 60 cm^-1 counted as 60): 387.9 J/(mol K)
Rotational constants (GHz): 8.675, 0.523, 0.496

14
C5H7BrO
H 2.2792 -1.3957 0.2213
C -1.5101 0.3937 0.1671
H -1.4867 1.2394 0.8408
Br -4.3235 0.6628 0.0988
C -0.2253 -0.2557 -0.2223
C 1.0189 0.3461 0.3835
H -2.6925 -0.9189 -0.9930
C 2.2942 -0.3445 -0.0569
H 2.4040 -0.2960 -1.1379
H 3.1615 0.1250 0.4023
H 1.0269 1.4087 0.1231
O -0.1897 -1.2046 -0.9776
C -2.6560 -0.0758 -0.3199
H 0.8993 0.3152 1.4705

CCC(=O)/C=C\Br, C5H7BrO

Frequencies (harmonic, cm-1): 40, 117, 130, 216, 219, 312, 327, 524, 551, 616, 714, 730, 780, 832, 972, 1009, 1094, 1096, 1163, 1256, 1288, 1346, 1401, 1423, 1456, 1501, 1508, 1636, 1726, 3044, 3057, 3080, 3135, 3139, 3165, 3219
Zero-point energy: 68.4 kcal/mol
Entropy at 298.15 K (vibrations below 60 cm^-1 counted as 60): 379.9 J/(mol K)
Rotational constants (GHz): 3.365, 0.892, 0.711

14
C5H7BrO
H 1.3186 2.3262 -0.3332
C -2.0123 -0.8620 0.2891
H -2.3770 -0.3444 1.1733
C 1.2433 1.2491 -0.2370
C -0.5197 -0.6507 0.1141
H -0.1404 -1.1862 -0.7589
H 3.3262 1.1141 -0.4679
C -0.1632 0.8063 -0.0391
H -2.2329 -1.9227 0.3900
Br 2.6929 -1.2662 -0.2016
O -1.0160 1.6734 -0.0075
H -2.5610 -0.4715 -0.5649
C 2.3984 0.5847 -0.3172
H 0.0432 -1.0500 0.9608

CCc1nc2nnoc2c([C@H](O)CC(F)(F)F)c1F, C10H9F4N3O2

Frequencies (harmonic, cm-1): 21, 32, 46, 57, 96, 99, 123, 136, 148, 162, 208, 219, 238, 280, 316, 357, 367, 381, 417, 431, 444, 460, 474, 519, 543, 557, 600, 612, 649, 662, 688, 731, 762, 800, 812, 850, 863, 880, 933, 1000, 1018, 1074, 1087, 1095, 1112, 1131, 1156, 1192, 1262, 1278, 1292, 1293, 1304, 1351, 1356, 1361, 1383, 1414, 1416, 1440, 1453, 1485, 1485, 1501, 1509, 1516, 1597, 1630, 1685, 3045, 3067, 3074, 3114, 3119, 3129, 3134, 3139, 3777
Zero-point energy: 122.1 kcal/mol
Entropy at 298.15 K (vibrations below 60 cm^-1 counted as 60): 562.0 J/(mol K)
Rotational constants (GHz): 0.459, 0.339, 0.244

28
C10H9F4N3O2
C 1.1527 2.1497 1.6682
C -0.8873 0.3996 0.0480
C -0.3778 -0.8589 0.2763
H -0.6002 3.2889 1.8881
F 1.9346 3.2217 1.8245
C -1.2275 1.4002 1.1223
C 2.0274 -3.0155 -0.1080
C -0.0647 -1.7964 -0.7369
H -1.2556 0.8916 2.0828
N -1.0320 0.2591 -3.4997
N -1.4718 1.3722 -3.4787
H 2.4411 -3.9906 0.1418
H -2.5706 2.3020 0.0398
N -0.2531 -1.4941 -2.0143
H 0.3454 -3.7942 -1.2232
H -0.1079 3.0202 0.2110
C -0.2169 2.5489 1.1881
H 0.0204 -3.5312 0.4908
H 2.5487 -2.6366 -0.9857
C -1.0742 0.6919 -1.3106
H 2.2226 -2.3406 0.7243
O -2.5260 1.9216 0.9240
C -0.7423 -0.2875 -2.2465
O -1.5393 1.7896 -1.8432
F 1.7780 1.3280 0.8126
C 0.5281 -3.1261 -0.3842
F -0.1509 -1.2319 1.5409
F 1.0988 1.5183 2.8474

C=CCCC(=O)/N=C/c1ccc(OC)cc1, C13H15NO2

Frequencies (harmonic, cm-1): 21, 29, 47, 67, 84, 104, 116, 133, 197, 202, 226, 250, 267, 301, 354, 373, 420, 431, 458, 508, 532, 576, 586, 643, 649, 700, 736, 774, 823, 840, 851, 857, 895, 934, 944, 957, 997, 1012, 1027, 1028, 1034, 1053, 1078, 1112, 1129, 1178, 1182, 1191, 1208, 1214, 1263, 1278, 1293, 1314, 1331, 1352, 1363, 1387, 1413, 1456, 1457, 1458, 1480, 1485, 1508, 1517, 1555, 1619, 1657, 1669, 1693, 1755, 3027, 3041, 3046, 3055, 3082, 3096, 3098, 3140, 3164, 3167, 3178, 3200, 3214, 3225, 3233
Zero-point energy: 159.5 kcal/mol
Entropy at 298.15 K (vibrations below 60 cm^-1 counted as 60): 535.3 J/(mol K)
Rotational constants (GHz): 1.940, 0.157, 0.153

31
C13H15NO2
H -1.5489 1.6208 2.4793
C 0.0665 3.6470 4.7790
C -0.5656 2.2756 0.7223
C -0.9867 -2.5924 -2.1497
H 1.2692 0.8294 -0.0804
C 0.2206 -3.1950 -2.5311
C 0.0195 3.6644 3.4477
H 0.9372 3.5922 2.8761
H -1.1826 4.6145 1.9719
C -1.2486 3.7680 2.6575
H -0.8354 3.7226 5.3732
C 1.4350 -2.6131 -2.1788
H 1.8791 -4.3133 -4.3079
H -2.5311 2.5604 1.3881
H -1.9120 -3.0691 -2.4390
C 0.2391 -0.8217 -1.0632
C -1.5404 2.5110 1.8462
H 2.3739 -3.0606 -2.4639
H -2.0825 3.9523 3.3358
H 0.9900 -5.8493 -4.2177
C 1.2965 -4.9708 -3.6612
C -0.9764 -1.4218 -1.4250
C 1.4301 -1.4293 -1.4450
O 0.0997 -4.3407 -3.2405
H 2.3721 -0.9714 -1.1716
O 0.2719 3.0779 0.3748
H 1.0042 3.5634 5.3090
H -1.8999 -0.9481 -1.1247
C 0.2797 0.4266 -0.3143
N -0.7770 1.0435 0.0593
H 1.9028 -5.2731 -2.8062

C[Si](C)(C)COCOc1nc[nH]n1, C7H15N3O2Si

Frequencies (harmonic, cm-1): 28, 33, 45, 55, 100, 143, 145, 159, 164, 181, 194, 203, 226, 245, 305, 311, 382, 484, 511, 606, 634, 671, 681, 687, 696, 700, 716, 720, 778, 791, 827, 865, 868, 883, 888, 959, 983, 993, 1053, 1107, 1151, 1181, 1192, 1246, 1285, 1288, 1291, 1294, 1306, 1343, 1363, 1422, 1456, 1462, 1462, 1466, 1472, 1479, 1483, 1493, 1507, 1530, 1588, 2994, 3024, 3027, 3028, 3052, 3060, 3109, 3109, 3110, 3111, 3112, 3118, 3147, 3270, 3687
Zero-point energy: 142.6 kcal/mol
Entropy at 298.15 K (vibrations below 60 cm^-1 counted as 60): 527.4 J/(mol K)
Rotational constants (GHz): 1.149, 0.435, 0.386

28
C7H15N3O2Si
C 0.6155 1.7509 2.7380
H 1.6286 1.9651 3.0817
H 0.6373 3.7306 0.1434
C -1.1900 -2.1464 -1.0209
O -1.1563 0.6505 -0.9894
H -2.1547 -0.2320 -2.4682
H 1.1129 -3.3969 -2.7426
C -1.1779 0.9935 0.4061
H -1.5460 0.1454 0.9918
H 0.8658 -4.2516 -0.3284
C 1.2187 2.8334 -0.0736
H 1.5342 -0.3853 -0.5335
O -2.2580 -1.3827 -0.7512
H 2.6630 -0.0011 0.7736
Si 0.5997 1.3742 0.9084
H 2.2636 3.0486 0.1546
N -0.5588 -2.1682 -2.2222
C -2.2392 -0.1077 -1.3925
N 0.2988 -3.5597 -0.7809
C 1.6100 -0.1474 0.5290
H 0.2406 0.9061 3.3171
H -1.8647 1.8325 0.5680
H 1.2426 -1.0081 1.0905
H -3.1896 0.3410 -1.1021
N -0.7124 -2.9617 -0.1006
H -0.0025 2.6191 2.9716
C 0.3793 -3.0738 -2.0252
H 1.1394 2.6316 -1.1422